Calculated electron affinities of radicals (isolated molecules, 298.15 K, ±2 kJ/mol)

| radical | anion | electron affinity (kJ/mol) |
| --- | --- | --- |
| [NH]Cc1cccc(C=CCC=O)c1 | [NH-]Cc1cccc(C=CCC=O)c1 | 119 |
| NCc1cccc(C=C[CH]C=O)c1 | NCc1cccc(C=C[CH-]C=O)c1 | 207 |
| [NH]Cc1cccc(C=CCCc2ccccc2)c1 | [NH-]Cc1cccc(C=CCCc2ccccc2)c1 | 106 |
| [NH]c1cccc(C=CCC(F)(F)F)c1 | [NH-]c1cccc(C=CCC(F)(F)F)c1 | 185 |
| [NH]c1cccc(C=CCC2CC2)c1 | [NH-]c1cccc(C=CCC2CC2)c1 | 165 |
| [NH]c1cccc(C=CCCO)c1 | [NH-]c1cccc(C=CCCO)c1 | 179 |
| Nc1cccc(C=CCC[O])c1 | Nc1cccc(C=CCC[O-])c1 | 201 |
| [NH]c1cccc(C=CCCc2ccccc2)c1 | [NH-]c1cccc(C=CCCc2ccccc2)c1 | 168 |
| [NH]c1cccc(C=CCS)c1 | [NH-]c1cccc(C=CCS)c1 | 179 |
| Nc1cccc(C=CC[S])c1 | Nc1cccc(C=CC[S-])c1 | 225 |
| [O]C(=O)CC=Cc1cccc(C(F)(F)F)c1 | O=C([O-])CC=Cc1cccc(C(F)(F)F)c1 | 372 |
| O=C(O)[CH]C=Cc1cccc(C(F)(F)F)c1 | O=C(O)[CH-]C=Cc1cccc(C(F)(F)F)c1 | 224 |